Geometry, calculated (gas phase, Å, at the energy minimum)

51
C18H28Cl2N2O
H 1.165 -2.793 1.804
C -0.019 -2.246 3.542
H -0.672 -1.718 5.561
H 1.975 2.340 -5.801
C -2.011 -0.690 3.388
C -0.284 1.086 -3.962
H 1.776 0.680 0.726
C -0.865 -3.523 3.489
H 0.217 -1.634 -3.074
H 1.982 0.020 -1.716
C 1.546 2.443 -4.806
H 1.835 -3.307 3.360
H 2.262 0.419 -4.465
H -2.667 1.685 1.074
H 1.851 3.410 -4.413
C 0.251 -1.873 5.003
H -1.070 -3.808 2.457
C -0.217 0.956 -0.110
H 1.665 1.951 -0.519
H 1.030 2.232 1.105
H 0.391 -1.059 -0.432
H -1.990 1.780 -1.076
C 1.312 -2.503 2.843
H -0.328 -4.342 3.970
C 1.160 1.483 0.324
H -0.452 2.478 -1.604
C -2.673 0.326 2.731
N 0.844 1.066 -3.031
H -0.295 0.183 -4.588
C -0.919 0.410 1.134
C 1.010 -0.094 -2.197
H -1.231 1.146 -3.433
H 0.806 -2.675 5.490
H 0.844 -0.960 5.066
N -0.265 -0.576 1.766
H 1.941 -1.614 2.853
H 2.871 1.580 -3.272
C -2.137 0.898 1.585
Cl -1.573 -0.893 -1.645
H -2.435 -1.134 4.275
O 1.111 -1.319 -2.907
H -1.818 -3.397 4.004
C 0.009 -0.247 -1.046
H -0.446 3.199 -4.357
C -0.786 -1.120 2.863
C 0.006 2.320 -4.814
H -1.120 2.908 -0.027
Cl -4.192 0.891 3.332
H -0.404 2.221 -5.817
C 2.010 1.314 -3.884
C -1.002 2.098 -0.747
SMILES: CC(C)(C)c1cc(Cl)cc(C(C)(C)[C@@H](Cl)[C@@H](O)N2CCCC2)n1